# Calculated vibrations (gas phase, harmonic)

## Nc1ccc(-c2nccc(-c3cccs3)n2)cc1, C14H11N3S

Frequencies (harmonic, cm-1): 31, 36, 62, 72, 102, 156, 165, 247, 262, 306, 318, 328, 344, 407, 417, 439, 481, 507, 520, 576, 586, 614, 634, 651, 684, 697, 720, 744, 764, 800, 807, 833, 835, 848, 851, 862, 876, 919, 979, 992, 1002, 1004, 1016, 1033, 1075, 1088, 1100, 1117, 1130, 1144, 1194, 1222, 1262, 1300, 1311, 1327, 1354, 1358, 1379, 1424, 1457, 1468, 1487, 1563, 1575, 1599, 1612, 1635, 1654, 1672, 3171, 3173, 3174, 3212, 3213, 3216, 3221, 3228, 3251, 3571, 3676
Zero-point energy: 581 kJ/mol
Entropy at 298.15 K (vibrations below 60 cm^-1 counted as 60): 509.5 J/(mol K)
Rotational constants (GHz): 0.857, 0.196, 0.159

## CC(C)[C@@H](N)C(=O)NCC(F)F, C7H14F2N2O

Frequencies (harmonic, cm-1): 31, 40, 56, 70, 81, 155, 204, 215, 233, 247, 265, 284, 305, 320, 397, 455, 480, 504, 576, 600, 613, 662, 766, 830, 853, 917, 936, 940, 962, 978, 1047, 1104, 1118, 1126, 1153, 1161, 1175, 1200, 1229, 1275, 1307, 1325, 1356, 1359, 1384, 1396, 1409, 1412, 1429, 1451, 1467, 1491, 1503, 1514, 1515, 1557, 1662, 1739, 3020, 3028, 3039, 3062, 3080, 3098, 3114, 3117, 3118, 3122, 3145, 3516, 3598, 3612
Zero-point energy: 577 kJ/mol
Entropy at 298.15 K (vibrations below 60 cm^-1 counted as 60): 489.9 J/(mol K)
Rotational constants (GHz): 2.177, 0.396, 0.379

## Nc1ccc(C(O)(O)CC(F)F)cc1, C9H11F2NO2

Frequencies (harmonic, cm-1): 35, 56, 67, 119, 159, 206, 216, 285, 289, 326, 354, 360, 384, 400, 419, 458, 483, 502, 544, 563, 581, 614, 626, 650, 743, 779, 834, 838, 851, 879, 956, 968, 983, 996, 1034, 1089, 1091, 1126, 1143, 1152, 1158, 1195, 1231, 1264, 1309, 1310, 1334, 1354, 1355, 1408, 1427, 1458, 1470, 1472, 1561, 1634, 1657, 1675, 3079, 3133, 3150, 3172, 3174, 3193, 3220, 3572, 3676, 3810, 3816
Zero-point energy: 517 kJ/mol
Entropy at 298.15 K (vibrations below 60 cm^-1 counted as 60): 474.3 J/(mol K)
Rotational constants (GHz): 1.718, 0.313, 0.302